Computed electron affinities of radicals (isolated molecules, 298.15 K, ±0.6 kcal/mol)

radical	anion	electron affinity (kcal/mol)
COC(=O)N1CC[C](C(N)=O)CC1	COC(=O)N1CC[C-](C(N)=O)CC1	37.5
COC(=O)N1CCC(C([NH])=O)CC1	COC(=O)N1CCC(C([NH-])=O)CC1	71.1